Acidities (computed, gas phase, 298.15 K, machine-learned potential, ±2 kJ/mol)

CNC1NCC(C#N)S1:

ion formed: atom | deprotonation enthalpy (kJ/mol)
- CNC1NC[C-](C#N)S1: C | 1496.3

CNC1NCC(N)C1Cl:

- C[N-]C1NCC(N)C1Cl: N | 1577.8
- CNC1[N-]CC(N)C1Cl: N | 1586.8
- CNC1NCC([NH-])C1Cl: N | 1595.9

CNC1NCCC1NOCOc1snc2c1C(S(C)(=O)=O)CC2:

- CNC1NCCC1NOCOc1snc2c1[C-](S(C)(=O)=O)CC2: C | 1456.2
- [CH2-]S(=O)(=O)C1CCc2nsc(OCONC3CCNC3NC)c21: C | 1491.4
- C[N-]C1NCCC1NOCOc1snc2c1C(S(C)(=O)=O)CC2: N | 1514.3
- CNC1NCCC1[N-]OCOc1snc2c1C(S(C)(=O)=O)CC2: N | 1514.8
- CNC1[N-]CCC1NOCOc1snc2c1C(S(C)(=O)=O)CC2: N | 1557.3